**Bonds broken and formed (computed, gas phase, 298.15 K, bond dissociation enthalpies in kcal/mol, ±0.5 kcal/mol)**

CC(=O)C(=O)CCN + C → CC(=O)CCN + CC=O
Broken: C-C in CC(=O)C(=O)CCN 73.8, C-H in C 104.7
Formed: C-C in CC(=O)CCN 85.1, C-H in CC=O 89.1
ΔH = 178.5 - 174.2 = 4.3 kcal/mol